Calculated tautomeric equilibria (isolated molecules, 298.15 K, ±1.5 kJ/mol)

| tautomer A | tautomer B | ΔH (A to B) (kJ/mol) | ΔG (A to B) (kJ/mol) |
| --- | --- | --- | --- |
| C#CC=CC=CN | C#CC=CCC=N | 23.6 | 21.2 |
| C=C(C)C=CC=CN | C=C(C)C=CCC=N | 17.6 | 16.2 |
| C=C(C)C=CC=CN | CC(C)=CC=CC=N | -7.7 | -9.7 |
| CC(C)C=CC=CN | CC(C)C=CCC=N | 13.2 | 12.3 |
| CS(=O)(=O)C=CC=CN | CS(=O)(=O)C=CCC=N | 26.0 | 25.6 |
| CSC=CC=CN | CSC=CCC=N | 14.9 | 13.9 |
| NC=CC=CCC(=O)O | NC=CC=CC=C(O)O | 86.1 | 79.4 |
| NC=CC=CCC(=O)O | N=CCC=CC=C(O)O | 99.3 | 94.0 |
| NC=CC=CCC(=O)O | N=CCC=CCC(=O)O | 13.3 | 12.0 |
| C#CCC=CC=CN | C#CCC=CCC=N | 14.7 | 13.4 |
| C=CC=CC(C)=O | C=CC=CC(=C)O | 41.6 | 44.0 |